**Conformers (computed, gas phase, atoms numbered as in the SMILES, hydrogens last, machine-learned potential, ±0.004 eV)**

**C#CC/C=C\C=N/C1CC1**

{"conformer": "1", "shape": "C2-C3-C4-C5 128°; C4-C5-C6-N7 176°; C6-N7-C8-C9 -147°", "relative_energy_ev": 0.000}
{"conformer": "2", "shape": "C2-C3-C4-C5 122°; C4-C5-C6-N7 -58°; C6-N7-C8-C9 139°", "relative_energy_ev": 0.002}

**C#CC/C=C/C=N/CC=C**

{"conformer": "1", "shape": "C2-C3-C4-C5 0°; C4-C5-C6-N7 179°; C6-N7-C8-C9 118°; N7-C8-C9-C10 -5°", "relative_energy_ev": 0.000}
{"conformer": "2", "shape": "C2-C3-C4-C5 0°; C4-C5-C6-N7 180°; C6-N7-C8-C9 -122°; N7-C8-C9-C10 128°", "relative_energy_ev": 0.001}
{"conformer": "3", "shape": "C2-C3-C4-C5 124°; C4-C5-C6-N7 -180°; C6-N7-C8-C9 -118°; N7-C8-C9-C10 6°", "relative_energy_ev": 0.021}
{"conformer": "4", "shape": "C2-C3-C4-C5 124°; C4-C5-C6-N7 -180°; C6-N7-C8-C9 119°; N7-C8-C9-C10 -5°", "relative_energy_ev": 0.021}

**C#CC/C=C\C=N\CC=C**

{"conformer": "1", "shape": "C2-C3-C4-C5 -123°; C4-C5-C6-N7 -179°; C6-N7-C8-C9 -120°; N7-C8-C9-C10 128°", "relative_energy_ev": 0.000}
{"conformer": "2", "shape": "C2-C3-C4-C5 -122°; C4-C5-C6-N7 -179°; C6-N7-C8-C9 -119°; N7-C8-C9-C10 5°", "relative_energy_ev": 0.001}
{"conformer": "3", "shape": "C2-C3-C4-C5 -123°; C4-C5-C6-N7 -177°; C6-N7-C8-C9 122°; N7-C8-C9-C10 -127°", "relative_energy_ev": 0.001}
{"conformer": "4", "shape": "C2-C3-C4-C5 125°; C4-C5-C6-N7 179°; C6-N7-C8-C9 -118°; N7-C8-C9-C10 5°", "relative_energy_ev": 0.002}
{"conformer": "5", "shape": "C2-C3-C4-C5 -121°; C4-C5-C6-N7 180°; C6-N7-C8-C9 115°; N7-C8-C9-C10 120°", "relative_energy_ev": 0.028}

**C#CC/C=C/C=N\CN**

{"conformer": "1", "shape": "C2-C3-C4-C5 125°; C4-C5-C6-N7 -180°; C6-N7-C8-N9 -179°; N7-C8-N9-H18 -57°", "relative_energy_ev": 0.000}
{"conformer": "2", "shape": "C2-C3-C4-C5 -124°; C4-C5-C6-N7 -178°; C6-N7-C8-N9 101°; N7-C8-N9-H18 56°", "relative_energy_ev": 0.046}
{"conformer": "3", "shape": "C2-C3-C4-C5 1°; C4-C5-C6-N7 -179°; C6-N7-C8-N9 -167°; N7-C8-N9-H18 -51°", "relative_energy_ev": 0.063}
{"conformer": "4", "shape": "C2-C3-C4-C5 1°; C4-C5-C6-N7 176°; C6-N7-C8-N9 76°; N7-C8-N9-H18 170°", "relative_energy_ev": 0.072}

**C#CC/C=C\C=N/CN**

{"conformer": "1", "shape": "C2-C3-C4-C5 -132°; C4-C5-C6-N7 -176°; C6-N7-C8-N9 178°; N7-C8-N9-H18 58°", "relative_energy_ev": 0.000}
{"conformer": "2", "shape": "C2-C3-C4-C5 125°; C4-C5-C6-N7 180°; C6-N7-C8-N9 175°; N7-C8-N9-H18 56°", "relative_energy_ev": 0.001}
{"conformer": "3", "shape": "C2-C3-C4-C5 123°; C4-C5-C6-N7 179°; C6-N7-C8-N9 98°; N7-C8-N9-H18 56°", "relative_energy_ev": 0.052}

**C#CC/C=C/C=N\CO**

{"conformer": "1", "shape": "C2-C3-C4-C5 0°; C4-C5-C6-N7 -180°; C6-N7-C8-O9 176°; N7-C8-O9-H18 8°", "relative_energy_ev": 0.000}
{"conformer": "2", "shape": "C2-C3-C4-C5 125°; C4-C5-C6-N7 -180°; C6-N7-C8-O9 173°; N7-C8-O9-H18 18°", "relative_energy_ev": 0.043}
{"conformer": "3", "shape": "C2-C3-C4-C5 0°; C4-C5-C6-N7 177°; C6-N7-C8-O9 69°; N7-C8-O9-H18 59°", "relative_energy_ev": 0.065}
{"conformer": "4", "shape": "C2-C3-C4-C5 -125°; C4-C5-C6-N7 -178°; C6-N7-C8-O9 -65°; N7-C8-O9-H18 -61°", "relative_energy_ev": 0.090}